# Conformers, calculated (isolated molecules, atoms numbered as in the SMILES, hydrogens last, ±0.4 kJ/mol)

## NCc1cc2cnc(O)cc2[nH]1

conformer	shape	ΔE (kJ/mol)
1	H13-N1-C2-C3 172°; N1-C2-C3-C4 140°; N7-C8-O9-H19 0°	0.00
2	H13-N1-C2-C3 -62°; N1-C2-C3-C4 -105°; N7-C8-O9-H19 0°	10.07
3	H13-N1-C2-C3 175°; N1-C2-C3-C4 -16°; N7-C8-O9-H19 0°	11.51
4	H13-N1-C2-C3 172°; N1-C2-C3-C4 140°; N7-C8-O9-H19 180°	21.95

## CP(C)c1ccnc2nc[nH]c12

conformer	shape	ΔE (kJ/mol)
1	C1-P2-C4-C5 -51°	0.00
2	C1-P2-C4-C5 129°	8.71

## CC(C)C/C=C\c1cccc([N+](=O)[O-])c1

conformer	shape	ΔE (kJ/mol)
1	C1-C2-C4-C5 -64°; C2-C4-C5-C6 -102°; C5-C6-C7-C8 -147°; C10-C11-N12-O13 178°	0.00
2	C1-C2-C4-C5 -64°; C2-C4-C5-C6 137°; C5-C6-C7-C8 -143°; C10-C11-N12-O13 179°	0.44
3	C1-C2-C4-C5 -174°; C2-C4-C5-C6 -132°; C5-C6-C7-C8 -42°; C10-C11-N12-O13 -2°	1.40
4	C1-C2-C4-C5 -60°; C2-C4-C5-C6 -107°; C5-C6-C7-C8 39°; C10-C11-N12-O13 -2°	2.46
5	C1-C2-C4-C5 171°; C2-C4-C5-C6 -138°; C5-C6-C7-C8 145°; C10-C11-N12-O13 -178°	3.67

## O=C(CS)C[C@H](O)S

conformer	shape	ΔE (kJ/mol)
1	O1-C2-C3-S4 106°; C2-C3-S4-H11 -57°; O1-C2-C5-C6 -32°; C2-C5-C6-O7 59°; C5-C6-O7-H15 -51°; hydrogen bond O7-H···O1 1.97 Å	0.00
2	O1-C2-C3-S4 98°; C2-C3-S4-H11 -62°; O1-C2-C5-C6 -13°; C2-C5-C6-O7 61°; C5-C6-O7-H15 -61°; hydrogen bond O7-H···O1 2.09 Å	1.32
3	O1-C2-C3-S4 -114°; C2-C3-S4-H11 63°; O1-C2-C5-C6 -55°; C2-C5-C6-O7 62°; C5-C6-O7-H15 -43°; hydrogen bond O7-H···O1 1.98 Å	1.88
4	O1-C2-C3-S4 -106°; C2-C3-S4-H11 56°; O1-C2-C5-C6 28°; C2-C5-C6-O7 -168°; C5-C6-O7-H15 -171°	4.22
5	O1-C2-C3-S4 -118°; C2-C3-S4-H11 -77°; O1-C2-C5-C6 -21°; C2-C5-C6-O7 63°; C5-C6-O7-H15 -57°; hydrogen bond O7-H···O1 2.06 Å	7.24

## CC(=O)C[C@H](Cl)C[SiH3]

conformer	shape	ΔE (kJ/mol)
1	C1-C2-C4-C5 -170°; C2-C4-C5-Cl6 -168°; C4-C5-C7-Si8 179°	0.00
2	C1-C2-C4-C5 127°; C2-C4-C5-Cl6 -64°; C4-C5-C7-Si8 -67°	2.12
3	C1-C2-C4-C5 129°; C2-C4-C5-Cl6 -66°; C4-C5-C7-Si8 178°	2.14
4	C1-C2-C4-C5 -166°; C2-C4-C5-Cl6 -172°; C4-C5-C7-Si8 58°	2.38
5	C1-C2-C4-C5 -112°; C2-C4-C5-Cl6 63°; C4-C5-C7-Si8 -63°	4.44

## CN(C)[C@H]1CCC[C@]1(NC(=O)Nc1cc[nH]n1)[Si](C)(C)C

conformer	shape	ΔE (kJ/mol)
1	C1-N2-C4-C5 63°; C7-C8-N9-C10 -71°; C8-N9-C10-O11 -3°; N9-C10-N12-C13 -6°; C10-N12-C13-C14 -174°; hydrogen bond N9-H···N17 1.99 Å	0.00
2	C1-N2-C4-C5 69°; C7-C8-N9-C10 -76°; C8-N9-C10-O11 -11°; N9-C10-N12-C13 -7°; C10-N12-C13-C14 -180°; hydrogen bond N9-H···N17 1.93 Å	5.39
3	C1-N2-C4-C5 -51°; C7-C8-N9-C10 -67°; C8-N9-C10-O11 -1°; N9-C10-N12-C13 176°; C10-N12-C13-C14 7°; hydrogen bond N9-H···N2 2.08 Å	7.99
4	C1-N2-C4-C5 -34°; C7-C8-N9-C10 -158°; C8-N9-C10-O11 150°; N9-C10-N12-C13 179°; C10-N12-C13-C14 -7°; hydrogen bond N12-H···N2 1.89 Å	9.13
5	C1-N2-C4-C5 -52°; C7-C8-N9-C10 -149°; C8-N9-C10-O11 0°; N9-C10-N12-C13 3°; C10-N12-C13-C14 177°; hydrogen bond N9-H···N17 1.93 Å	16.78